Computed tautomers (isolated molecules, 298.15 K, machine-learned potential, ±0.4 kcal/mol)

tautomer A: tautomer B; ΔH (A to B) (kcal/mol); ΔG (A to B) (kcal/mol)
COCCC(=O)C(=O)O: COCC=C(O)C(=O)O; 4.5; 4.6